# Reaction enthalpies from bond strengths (calculated, isolated molecules, 298.15 K, bond dissociation enthalpies in kJ/mol, from a machine-learned potential, ±2 kJ/mol)

C=C(S)c1cc(S)co1 + F (hydrogen fluoride) → C=C(F)S + Sc1ccoc1; broken C-C in C=C(S)c1cc(S)co1 506, F-H in F (hydrogen fluoride) 570; formed C-F in C=C(F)S 492, C-H in Sc1ccoc1 502; ΔH 1076 - 994 = 82 kJ/mol

C=C(SCN)C1CC1 + C (methane) → CCN (ethylamine) + C=C(S)C1CC1; broken C-S in C=C(SCN)C1CC1 262, C-H in C (methane) 438; formed C-C in CCN (ethylamine) 345, S-H in C=C(S)C1CC1 341; ΔH 700 - 686 = 14 kJ/mol